# Tautomeric equilibria (computed, gas phase, 298.15 K, ±0.018 eV)

tautomer A,tautomer B,ΔH (A to B) (eV),ΔG (A to B) (eV)
CC(=O)Nc1nnno1,C=C(O)Nc1nnno1,0.835,0.851
CC(=O)Nc1nnno1,C=C(O)N=c1nn[nH]o1,2.143,2.163
CC(=O)Nc1nnno1,CC(=O)N=c1[nH]nno1,0.265,0.278
CC(=O)Nc1nnno1,CC(O)=Nc1nnno1,0.122,0.146
CC(=O)Sc1cnoc1,C=C(O)Sc1cnoc1,0.840,0.855
CC(=O)Sc1nnns1,C=C(O)Sc1nnns1,0.764,0.800
CC(=O)c1c[nH]nn1,CC(=O)C1C=NN=N1,1.209,1.202
CC(=O)c1c[nH]nn1,C=C(O)c1cn[nH]n1,0.355,0.387
CC(=O)c1c[nH]nn1,C=C(O)c1c[nH]nn1,0.485,0.518
CC(=O)c1c[nH]nn1,CC(=O)c1cnn[nH]1,0.013,0.012
CC(=O)c1ccnnc1,C=C(O)c1ccnnc1,0.469,0.487